# Proton affinities, calculated (isolated molecules, 298.15 K, from a machine-learned potential, ±2 kJ/mol)

## O=C(OCCl)C(O)Br

ion formed: atom | proton affinity (kJ/mol)
OC(Br)C(=[OH+])OCCl: O | 783
O=C([OH+]CCl)C(O)Br: O | 704

## C=C(C)CC(=O)ON=Cc1ccc(C)cc1

C=C(C)CC(=O)O[NH+]=Cc1ccc(C)cc1: N | 920
C=C(C)CC(=[OH+])ON=Cc1ccc(C)cc1: O | 893
C=C(C)CC(=O)[OH+]N=Cc1ccc(C)cc1: O | 789